Electron affinities of radicals, calculated (gas phase, 298.15 K, machine-learned potential, ±0.5 kcal/mol):

{"radical": "[NH]C(=O)c1cncc(C(N)=O)c1", "anion": "[NH-]C(=O)c1cncc(C(N)=O)c1", "electron_affinity_kcal_per_mol": 81.6}
{"radical": "[NH]C(=O)c1cncc(C=O)c1", "anion": "[NH-]C(=O)c1cncc(C=O)c1", "electron_affinity_kcal_per_mol": 82.5}
{"radical": "[NH]C(=O)c1cncc(CO)c1", "anion": "[NH-]C(=O)c1cncc(CO)c1", "electron_affinity_kcal_per_mol": 78.1}
{"radical": "NC(=O)c1cncc(C[O])c1", "anion": "NC(=O)c1cncc(C[O-])c1", "electron_affinity_kcal_per_mol": 61.9}
{"radical": "[NH]C(=O)c1cncc(Cc2ccccc2)c1", "anion": "[NH-]C(=O)c1cncc(Cc2ccccc2)c1", "electron_affinity_kcal_per_mol": 75.7}